**Computed enthalpies of homolysis of CC(=O)Nc1cc(OC(C)=O)on1 (gas phase, 298.15 K, ±2 kJ/mol)**

bond: radicals formed | enthalpy of homolysis (kJ/mol)
C-C: methyl radical ([CH3]) + CC(=O)Oc1cc(N[C]=O)no1 | 374.3
C-N: acetyl radical (C[C]=O) + CC(=O)Oc1cc([NH])no1 | 361.3
C-N: CC([NH])=O + CC(=O)Oc1c[c]no1 | 481.7
C-O: CC(=O)Nc1c[c]on1 + CC([O])=O | 439.4
C-O: CC(=O)Nc1cc([O])on1 + acetyl radical (C[C]=O) | 264.6
C-C: CC(=O)Nc1cc(O[C]=O)on1 + methyl radical ([CH3]) | 401.0
C-H: [CH2]C(=O)Nc1cc(OC(C)=O)on1 + hydrogen atom ([H]) | 410.5
N-H: CC(=O)[N]c1cc(OC(C)=O)on1 + hydrogen atom ([H]) | 427.0
C-H: CC(=O)Nc1[c]c(OC(C)=O)on1 + hydrogen atom ([H]) | 514.6
C-H: [CH2]C(=O)Oc1cc(NC(C)=O)no1 + hydrogen atom ([H]) | 410.8